**Electron affinities of radicals (calculated, isolated molecules, 298.15 K, ±0.5 kcal/mol)**

radical: anion; electron affinity (kcal/mol)
- N#Cc1nnc([NH])[nH]1: N#Cc1nnc([NH-])[nH]1; 64.8
- N#Cc1nccnc1[NH]: N#Cc1nccnc1[NH-]; 69.9
- N#CC1=NN=C(N)[N]1: N#Cc1nnc(N)[n-]1; 79.2
- N#CC1=NN=C[N]1: N#Cc1nnc[n-]1; 99.2
- N#CC1=N[N]N=N1: N#Cc1nn[n-]n1; 114.9